# Electron affinities of radicals (computed, gas phase, 298.15 K, machine-learned potential, ±0.5 kcal/mol)

radical: anion; electron affinity (kcal/mol)
- CSCC(=O)NC[NH]: CSCC(=O)NC[NH-]; 34.6
- C#CCC=CN[C](C=C)C(=O)OC: C#CCC=CN[C-](C=C)C(=O)OC; 36.5
- C#CCC=C[N]C(C=C)C(=O)OC: C#CCC=C[N-]C(C=C)C(=O)OC; 40.6
- C#CCOC(=O)[CH]C=C: C#CCOC(=O)[CH-]C=C; 43.8
- CS[CH]C(=O)NCN: CS[CH-]C(=O)NCN; 45.9
- COC([CH]C#N)(Cc1cccs1)OC: COC([CH-]C#N)(Cc1cccs1)OC; 46.3
- [O]CC=CC1CO1: [O-]CC=CC1CO1; 47.8
- CC(C)(C)C1CN=N[N]1: CC(C)(C)C1CN=N[N-]1; 49.2
- C=Cc1cccnc1[NH]: C=Cc1cccnc1[NH-]; 50.1
- [N-]=[N+]=Nc1cccc([CH]C(=O)O)c1: [N-]=[N+]=Nc1cccc([CH-]C(=O)O)c1; 52.3
- O=C([CH]c1ccccc1)OCO: O=C([CH-]c1ccccc1)OCO; 52.4
- CSCC(=O)[N]CN: CSCC(=O)[N-]CN; 68.9
- [C]#CCC=CNC(C=C)C(=O)OC: [C-]#CCC=CNC(C=C)C(=O)OC; 74.5
- [C]#CCOC(=O)CC=C: [C-]#CCOC(=O)CC=C; 77.0
- [N-]=[N+]=Nc1cccc(CC([O])=O)c1: [N-]=[N+]=Nc1cccc(CC(=O)[O-])c1; 86.4